Acidities (computed, isolated molecules, 298.15 K, ±2 kJ/mol):

O=CN1CC(C2CC2)CC1=O

| ion formed | atom | deprotonation enthalpy (kJ/mol) |
| --- | --- | --- |
| O=CN1CC(C2CC2)[CH-]C1=O | C | 1484 |

CC(=C=O)S(C)=O

| ion formed | atom | deprotonation enthalpy (kJ/mol) |
| --- | --- | --- |
| [CH2-]S(=O)C(C)=C=O | C | 1535 |

NCC#Cc1nnsn1

| ion formed | atom | deprotonation enthalpy (kJ/mol) |
| --- | --- | --- |
| [NH-]CC#Cc1nnsn1 | N | 1595 |

C=CC(CC)OC(=O)CSC

| ion formed | atom | deprotonation enthalpy (kJ/mol) |
| --- | --- | --- |
| C=CC(CC)OC(=O)[CH-]SC | C | 1497 |

Cc1nc(CO)cs1

| ion formed | atom | deprotonation enthalpy (kJ/mol) |
| --- | --- | --- |
| Cc1nc(C[O-])cs1 | O | 1548 |

O=C(O)c1cccc(C(=O)CBr)c1

| ion formed | atom | deprotonation enthalpy (kJ/mol) |
| --- | --- | --- |
| O=C([O-])c1cccc(C(=O)CBr)c1 | O | 1387 |
| O=C(O)c1cccc(C(=O)[CH-]Br)c1 | C | 1448 |

OCCSCCCl

| ion formed | atom | deprotonation enthalpy (kJ/mol) |
| --- | --- | --- |
| [O-]CCSCCCl | O | 1514 |

CSCSC[N+](=O)[O-]

| ion formed | atom | deprotonation enthalpy (kJ/mol) |
| --- | --- | --- |
| CSCS[CH-][N+](=O)[O-] | C | 1440 |

NC1COC(=O)C1C(F)(F)F

| ion formed | atom | deprotonation enthalpy (kJ/mol) |
| --- | --- | --- |
| NC1COC(=O)[C-]1C(F)(F)F | C | 1440 |
| [NH-]C1COC(=O)C1C(F)(F)F | N | 1548 |